Effects of one substituent (calculated, gas phase, 298.15 K, machine-learned potential, ±0.4 kcal/mol)

**Bond dissociation enthalpy**

substituent: molecule, product, bond dissociation enthalpy (kcal/mol)
- carboxy: O=C(O)C(O)CS, O=C(O)[C](O)CS + [H], 82.5
- aminomethyl: NCC(O)CS, NC[C](O)CS + [H], 90.5
- chloromethyl: OC(CS)CCl, O[C](CS)CCl + [H], 91.3
- carboxymethyl: O=C(O)CC(O)CS, O=C(O)C[C](O)CS + [H], 93.6
- ethyl: CCC(O)CS, CC[C](O)CS + [H], 93.7

- acetamido: CC(=O)NCC(C#N)C(=O)O, CC(=O)N[CH]C(C#N)C(=O)O + [H], 95.8
- dihydroxyboryl: N#CC(CB(O)O)C(=O)O, N#CC([CH]B(O)O)C(=O)O + [H], 97.6
- 2-hydroxyethyl: N#CC(CCCO)C(=O)O, N#CC([CH]CCO)C(=O)O + [H], 100.6
- cyanomethyl: N#CCCC(C#N)C(=O)O, N#CC[CH]C(C#N)C(=O)O + [H], 102.5
- H: CC(C#N)C(=O)O, [CH2]C(C#N)C(=O)O + [H], 103.8

**Proton affinity**

substituent: molecule, product, proton affinity (kcal/mol)
- fluoro: FN1CC1, F[NH+]1CC1, 193.7
- bromo: BrN1CC1, Br[NH+]1CC1, 205.1
- propynyl: CC#CN1CC1, CC#C[NH+]1CC1, 212.4
- 2-hydroxyethyl: OCCN1CC1, OCC[NH+]1CC1, 226.7
- benzyl: c1ccc(CN2CC2)cc1, c1ccc(C[NH+]2CC2)cc1, 227.7